## Dissociation curves, computed (isolated molecules, molecules kept rigid in the shapes that they have in contact, zero with the same shapes far apart, ±0.004 eV)

### O=[N+]([O-])C=S and formaldehyde (C=O), C···O

{"distance_angstrom": 2.49, "energy_ev": -0.106}
{"distance_angstrom": 2.69, "energy_ev": -0.226}
{"distance_angstrom": 2.89, "energy_ev": -0.253}
{"distance_angstrom": 3.09, "energy_ev": -0.238}
{"distance_angstrom": 3.29, "energy_ev": -0.209}
{"distance_angstrom": 3.59, "energy_ev": -0.161}
{"distance_angstrom": 3.89, "energy_ev": -0.122}
{"distance_angstrom": 4.39, "energy_ev": -0.076}
{"distance_angstrom": 4.89, "energy_ev": -0.050}
{"distance_angstrom": 5.89, "energy_ev": -0.024}
{"distance_angstrom": 6.89, "energy_ev": -0.013}
{"distance_angstrom": 8.89, "energy_ev": -0.005}

### COC/C=C/F and fluorobenzene (Fc1ccccc1), C···C

{"distance_angstrom": 3.01, "energy_ev": -0.076}
{"distance_angstrom": 3.21, "energy_ev": -0.149}
{"distance_angstrom": 3.41, "energy_ev": -0.166}
{"distance_angstrom": 3.61, "energy_ev": -0.156}
{"distance_angstrom": 3.81, "energy_ev": -0.137}
{"distance_angstrom": 4.11, "energy_ev": -0.105}
{"distance_angstrom": 4.41, "energy_ev": -0.078}
{"distance_angstrom": 4.91, "energy_ev": -0.047}
{"distance_angstrom": 5.41, "energy_ev": -0.029}
{"distance_angstrom": 6.41, "energy_ev": -0.012}
{"distance_angstrom": 7.41, "energy_ev": -0.006}
{"distance_angstrom": 9.41, "energy_ev": -0.002}

### OC1=NCCO1 and phenol (Oc1ccccc1), N···H

{"distance_angstrom": 1.42, "energy_ev": -0.219}
{"distance_angstrom": 1.62, "energy_ev": -0.556}
{"distance_angstrom": 1.82, "energy_ev": -0.631}
{"distance_angstrom": 2.02, "energy_ev": -0.590}
{"distance_angstrom": 2.22, "energy_ev": -0.506}
{"distance_angstrom": 2.52, "energy_ev": -0.370}
{"distance_angstrom": 2.82, "energy_ev": -0.258}
{"distance_angstrom": 3.32, "energy_ev": -0.137}
{"distance_angstrom": 3.82, "energy_ev": -0.074}
{"distance_angstrom": 4.82, "energy_ev": -0.024}
{"distance_angstrom": 5.82, "energy_ev": -0.010}
{"distance_angstrom": 7.82, "energy_ev": -0.003}

### CC#CCCl and chloroform (ClC(Cl)Cl), Cl···Cl

{"distance_angstrom": 3.43, "energy_ev": -0.177}
{"distance_angstrom": 3.63, "energy_ev": -0.231}
{"distance_angstrom": 3.83, "energy_ev": -0.244}
{"distance_angstrom": 4.03, "energy_ev": -0.235}
{"distance_angstrom": 4.23, "energy_ev": -0.215}
{"distance_angstrom": 4.53, "energy_ev": -0.179}
{"distance_angstrom": 4.83, "energy_ev": -0.143}
{"distance_angstrom": 5.33, "energy_ev": -0.095}
{"distance_angstrom": 5.83, "energy_ev": -0.061}
{"distance_angstrom": 6.83, "energy_ev": -0.025}
{"distance_angstrom": 7.83, "energy_ev": -0.010}
{"distance_angstrom": 9.83, "energy_ev": -0.002}

### CSC[N+](=O)[O-] and hydrogen bromide (Br), S···Br

{"distance_angstrom": 3.32, "energy_ev": -0.072}
{"distance_angstrom": 3.52, "energy_ev": -0.167}
{"distance_angstrom": 3.72, "energy_ev": -0.189}
{"distance_angstrom": 3.92, "energy_ev": -0.176}
{"distance_angstrom": 4.12, "energy_ev": -0.151}
{"distance_angstrom": 4.42, "energy_ev": -0.108}
{"distance_angstrom": 4.72, "energy_ev": -0.073}
{"distance_angstrom": 5.22, "energy_ev": -0.035}
{"distance_angstrom": 5.72, "energy_ev": -0.015}
{"distance_angstrom": 6.72, "energy_ev": 0.000}
{"distance_angstrom": 7.72, "energy_ev": 0.003}
{"distance_angstrom": 9.72, "energy_ev": 0.003}

### [SiH3]OCCCl and methyl formate (COC=O), Cl···C

{"distance_angstrom": 3.04, "energy_ev": -0.108}
{"distance_angstrom": 3.24, "energy_ev": -0.203}
{"distance_angstrom": 3.44, "energy_ev": -0.224}
{"distance_angstrom": 3.64, "energy_ev": -0.212}
{"distance_angstrom": 3.84, "energy_ev": -0.187}
{"distance_angstrom": 4.14, "energy_ev": -0.145}
{"distance_angstrom": 4.44, "energy_ev": -0.110}
{"distance_angstrom": 4.94, "energy_ev": -0.068}
{"distance_angstrom": 5.44, "energy_ev": -0.043}
{"distance_angstrom": 6.44, "energy_ev": -0.020}
{"distance_angstrom": 7.44, "energy_ev": -0.011}
{"distance_angstrom": 9.44, "energy_ev": -0.004}